**Bond lengths and angles of O=CC/C(O)=C\CCl (computed, isolated molecules, atoms numbered as in the SMILES, hydrogens last)**

| bond | length (Å) |
| --- | --- |
| O1=C2 | 1.211 |
| C2-C3 | 1.505 |
| C3-C4 | 1.502 |
| C4-O5 | 1.358 |
| C4=C6 | 1.338 |
| C6-C7 | 1.481 |
| C7-Cl8 | 1.813 |

| angle | value (degrees) |
| --- | --- |
| O1-C2-C3 | 124.7 |
| C2-C3-C4 | 115.8 |
| C3-C4-O5 | 116.2 |
| C3-C4-C6 | 124.3 |
| O5-C4-C6 | 119.3 |
| C4-C6-C7 | 124.6 |
| C6-C7-Cl8 | 112.3 |